**Enthalpies of isomers (computed, isolated molecules, 298.15 K)**

C5H6O4S (±0.009 eV)

isomer: ΔH relative to the lowest isomer listed (eV)
O=C1O[C@H](C(=O)O)C[C@H]1S: 0.000
O=C(O)[C@H]1C[C@@H](S)C(=O)O1: 0.027

C11H9N3O4 (±0.012 eV)

N#CCCC(=O)O/N=C/c1ccc([N+](=O)[O-])cc1: 0.000
N#CCCC(=O)O/N=C\c1ccc([N+](=O)[O-])cc1: 0.109

C5H6N2O4 (±0.009 eV)

NC(=O)CC(=O)/N=C\C(=O)O: 0.000
NC(=O)CC(=O)/N=C/C(=O)O: 0.032

C4H10O2Si (±0.014 eV)

CC[SiH2]OCC=O: 0.000
CC[SiH2]C(=O)OC: 0.519
CO/C=C(\O)C[SiH3]: 1.753
C[Si](C)(C)/C=[O+]\[O-]: 3.741

C10H15NS (±0.02 eV)

CSc1cccc(C(C)(C)C)n1: 0.000
CSc1ccc(C(C)(C)C)cn1: 0.139
CSc1cnccc1C(C)(C)C: 0.437
CSc1ccncc1C(C)(C)C: 0.487

C6H11NOS (±0.008 eV)

C1N[C@H]2CCSC[C@@H]2O1: 0.000
C1N[C@H]2CCSC[C@H]2O1: 0.020